# Proton affinities of ClC1CNCOC1 (computed, isolated molecules, 298.15 K, ±1.8 kJ/mol)

{"ion_formed": "ClC1C[NH2+]COC1", "atom": "N", "proton_affinity_kj_per_mol": 898.4}